Acidities of CNc1ncncn1 (computed, isolated molecules, 298.15 K, machine-learned potential, ±0.5 kcal/mol)

ion formed: atom; deprotonation enthalpy (kcal/mol)
C[N-]c1ncncn1: N; 352.5